Proton affinities (calculated, gas phase, 298.15 K, ±2 kJ/mol)

**c1ccc(-c2ccc(-c3ccccc3)nn2)cc1**

ion formed: atom; proton affinity (kJ/mol)
- c1ccc(-c2ccc(-c3ccccc3)[nH+]n2)cc1: N; 968

**CC(C)(C)c1ncccc1C1CC1**

- CC(C)(C)c1[nH+]cccc1C1CC1: N; 978

**CS(=O)(=O)N1CC(C(N)=O)CC1=O**

- CS(=O)(=O)N1CC(C(N)=O)CC1=[OH+]: O; 893
- CS(=O)(=O)N1CC(C(N)=[OH+])CC1=O: O; 886

**CP(C)c1nnno1**

- C[PH+](C)c1nnno1: P; 844
- CP(C)c1[nH+]nno1: N; 837
- CP(C)c1n[nH+]no1: N; 793
- CP(C)c1nn[nH+]o1: N; 754

**OCc1c[nH]c(F)n1**

- OCc1c[nH]c(F)[nH+]1: N; 918

**C=CN1CCN(SC)CC1**

- C=C[NH+]1CCN(SC)CC1: N; 925
- C=CN1CC[NH+](SC)CC1: N; 917
- C=CN1CCN([SH+]C)CC1: S; 849